Computed dissociation curves (isolated molecules, molecules kept rigid in the shapes that they have in contact, zero with the same shapes far apart, ±0.4 kJ/mol)

**CCCC and CC(C)C, C···C**

distance (Å): energy (kJ/mol)
3.56: -4
3.76: -7
3.96: -8
4.16: -8
4.36: -7
4.66: -5
4.96: -4
5.46: -2
5.96: -1
6.96: -1
7.96: 0
9.96: 0

**CC=O and CS(C)=O, C···S**

2.99: -14
3.19: -26
3.39: -28
3.59: -27
3.79: -24
4.09: -19
4.39: -15
4.89: -9
5.39: -6
6.39: -3
7.39: -2
9.39: -1

**CSCO[SiH3] and CC=O, Si···O**

2.73: -18
2.93: -24
3.13: -25
3.33: -24
3.53: -22
3.83: -19
4.13: -15
4.63: -10
5.13: -7
6.13: -3
7.13: -1
9.13: 0

**C[C@@H](Cl)C(N)=O and CC#N, H···N**

1.72: -15
1.92: -32
2.12: -36
2.32: -34
2.52: -30
2.82: -23
3.12: -18
3.62: -12
4.12: -8
5.12: -4
6.12: -2
8.12: -1

**CC#C[SiH2]CCl and CS, Si···S**

3.52: -10
3.72: -14
3.92: -15
4.12: -15
4.32: -13
4.62: -11
4.92: -8
5.42: -5
5.92: -3
6.92: -1
7.92: -1
9.92: 0

**CN(C)N=O and C1CCOC1, N···O**

2.70: -12
2.90: -24
3.10: -27
3.30: -26
3.50: -23
3.80: -18
4.10: -13
4.60: -8
5.10: -5
6.10: -3
7.10: -1
9.10: -1